# Conformers (computed, isolated molecules, atoms numbered as in the SMILES, hydrogens last, ±0.1 kcal/mol)

## NC(=O)C/C=C\C(=O)CS

{"conformer": "1", "shape": "H11-N1-C2-O3 -173°; N1-C2-C4-C5 -87°; C2-C4-C5-C6 98°; C5-C6-C7-O8 -24°; C6-C7-C9-S10 76°; hydrogen bond N1-H···O8 2.03 Å", "relative_energy_kcal_per_mol": 0.00}
{"conformer": "2", "shape": "H11-N1-C2-O3 -172°; N1-C2-C4-C5 -89°; C2-C4-C5-C6 99°; C5-C6-C7-O8 -23°; C6-C7-C9-S10 -170°; hydrogen bond N1-H···O8 2.07 Å", "relative_energy_kcal_per_mol": 0.75}
{"conformer": "3", "shape": "H11-N1-C2-O3 -5°; N1-C2-C4-C5 -88°; C2-C4-C5-C6 99°; C5-C6-C7-O8 -22°; C6-C7-C9-S10 172°; hydrogen bond N1-H···O8 2.06 Å", "relative_energy_kcal_per_mol": 0.78}
{"conformer": "4", "shape": "H11-N1-C2-O3 5°; N1-C2-C4-C5 89°; C2-C4-C5-C6 -97°; C5-C6-C7-O8 20°; C6-C7-C9-S10 178°; hydrogen bond N1-H···O8 2.05 Å", "relative_energy_kcal_per_mol": 1.62}
{"conformer": "5", "shape": "H11-N1-C2-O3 -5°; N1-C2-C4-C5 -87°; C2-C4-C5-C6 99°; C5-C6-C7-O8 -21°; C6-C7-C9-S10 -59°; hydrogen bond N1-H···O8 2.04 Å", "relative_energy_kcal_per_mol": 2.24}

## C=CO[C@@H](C=C)/C=C\[Si](C)(C)C

{"conformer": "1", "shape": "C1-C2-O3-C4 -7°; C2-O3-C4-C5 84°; O3-C4-C5-C6 7°; O3-C4-C7-C8 128°; C7-C8-Si9-C10 59°", "relative_energy_kcal_per_mol": 0.00}
{"conformer": "2", "shape": "C1-C2-O3-C4 -2°; C2-O3-C4-C5 80°; O3-C4-C5-C6 146°; O3-C4-C7-C8 129°; C7-C8-Si9-C10 177°", "relative_energy_kcal_per_mol": 0.42}
{"conformer": "3", "shape": "C1-C2-O3-C4 -1°; C2-O3-C4-C5 76°; O3-C4-C5-C6 -136°; O3-C4-C7-C8 -1°; C7-C8-Si9-C10 65°", "relative_energy_kcal_per_mol": 0.56}
{"conformer": "4", "shape": "C1-C2-O3-C4 1°; C2-O3-C4-C5 167°; O3-C4-C5-C6 -116°; O3-C4-C7-C8 147°; C7-C8-Si9-C10 73°", "relative_energy_kcal_per_mol": 0.82}
{"conformer": "5", "shape": "C1-C2-O3-C4 9°; C2-O3-C4-C5 154°; O3-C4-C5-C6 128°; O3-C4-C7-C8 -34°; C7-C8-Si9-C10 -40°", "relative_energy_kcal_per_mol": 1.23}

## C[S@@](=O)COCCCO

{"conformer": "1", "shape": "C1-S2-C4-O5 176°; S2-C4-O5-C6 76°; C4-O5-C6-C7 63°; O5-C6-C7-C8 -109°; C6-C7-C8-O9 67°; hydrogen bond O9-H···O3 1.82 Å", "relative_energy_kcal_per_mol": 0.00}
{"conformer": "2", "shape": "C1-S2-C4-O5 -48°; S2-C4-O5-C6 -111°; C4-O5-C6-C7 71°; O5-C6-C7-C8 63°; C6-C7-C8-O9 -157°; hydrogen bond O9-H···O3 2.05 Å", "relative_energy_kcal_per_mol": 0.20}
{"conformer": "3", "shape": "C1-S2-C4-O5 174°; S2-C4-O5-C6 82°; C4-O5-C6-C7 178°; O5-C6-C7-C8 -60°; C6-C7-C8-O9 74°; hydrogen bond O9-H···O5 2.01 Å", "relative_energy_kcal_per_mol": 1.82}
{"conformer": "4", "shape": "C1-S2-C4-O5 -45°; S2-C4-O5-C6 -58°; C4-O5-C6-C7 -51°; O5-C6-C7-C8 166°; C6-C7-C8-O9 -58°; hydrogen bond O9-H···O3 2.01 Å", "relative_energy_kcal_per_mol": 2.06}
{"conformer": "5", "shape": "C1-S2-C4-O5 63°; S2-C4-O5-C6 175°; C4-O5-C6-C7 179°; O5-C6-C7-C8 61°; C6-C7-C8-O9 -73°; hydrogen bond O9-H···O5 2.05 Å", "relative_energy_kcal_per_mol": 2.55}

## C=C[C@@H](OC(C)=O)S/C=C/C(F)(F)F

{"conformer": "1", "shape": "C1-C2-C3-O4 -2°; C2-C3-O4-C5 -155°; C3-O4-C5-C6 -175°; C2-C3-S8-C9 -57°; C3-S8-C9-C10 -173°", "relative_energy_kcal_per_mol": 0.00}
{"conformer": "2", "shape": "C1-C2-C3-O4 -6°; C2-C3-O4-C5 -150°; C3-O4-C5-C6 -178°; C2-C3-S8-C9 149°; C3-S8-C9-C10 -179°", "relative_energy_kcal_per_mol": 0.55}
{"conformer": "3", "shape": "C1-C2-C3-O4 127°; C2-C3-O4-C5 -139°; C3-O4-C5-C6 -180°; C2-C3-S8-C9 172°; C3-S8-C9-C10 160°", "relative_energy_kcal_per_mol": 1.24}
{"conformer": "4", "shape": "C1-C2-C3-O4 126°; C2-C3-O4-C5 -153°; C3-O4-C5-C6 -176°; C2-C3-S8-C9 -59°; C3-S8-C9-C10 161°", "relative_energy_kcal_per_mol": 1.48}
{"conformer": "5", "shape": "C1-C2-C3-O4 118°; C2-C3-O4-C5 -92°; C3-O4-C5-C6 179°; C2-C3-S8-C9 175°; C3-S8-C9-C10 179°", "relative_energy_kcal_per_mol": 2.02}

## C=CC1(SC)CCCC1

{"conformer": "1", "shape": "C1-C2-C3-S4 112°; C2-C3-S4-C5 -67°", "relative_energy_kcal_per_mol": 0.00}
{"conformer": "2", "shape": "C1-C2-C3-S4 116°; C2-C3-S4-C5 -66°", "relative_energy_kcal_per_mol": 0.34}
{"conformer": "3", "shape": "C1-C2-C3-S4 111°; C2-C3-S4-C5 65°", "relative_energy_kcal_per_mol": 2.24}
{"conformer": "4", "shape": "C1-C2-C3-S4 115°; C2-C3-S4-C5 166°", "relative_energy_kcal_per_mol": 2.71}
{"conformer": "5", "shape": "C1-C2-C3-S4 -117°; C2-C3-S4-C5 -170°", "relative_energy_kcal_per_mol": 3.49}

## CC(C)(C)c1cnc(C(N)=O)cn1

{"conformer": "1", "shape": "C1-C2-C5-C6 120°; N7-C8-C9-N10 0°; C8-C9-N10-H24 -1°", "relative_energy_kcal_per_mol": 0.00}
{"conformer": "2", "shape": "C1-C2-C5-C6 180°; N7-C8-C9-N10 0°; C8-C9-N10-H24 180°", "relative_energy_kcal_per_mol": 0.84}
{"conformer": "3", "shape": "C1-C2-C5-C6 0°; N7-C8-C9-N10 -149°; C8-C9-N10-H24 173°", "relative_energy_kcal_per_mol": 7.95}